**Computed proton affinities (isolated molecules, 298.15 K, machine-learned potential, ±0.02 eV)**

**NC(=S)Nc1cccs1**

ion formed: atom; proton affinity (eV)
NC(=[SH+])Nc1cccs1: S; 9.448

**COCCC(C)C(C)=O**

COCCC(C)C(C)=[OH+]: O; 9.488